Isomers of C10H16O2 (computed, gas phase, 298.15 K, ±0.2 kcal/mol)

isomer: ΔH relative to the lowest isomer listed (kcal/mol)
C=C[C@@H]1CCC[C@H](OC(C)=O)C1: 0.0
C=C[C@@H]1CCC[C@@H](OC(C)=O)C1: 0.8